**Computed vibrations of C=C[C@@H](F)OC/C=C\O, C6H9FO2 (isolated molecules, harmonic)**

Frequencies (harmonic, cm-1): 44, 49, 92, 115, 213, 244, 303, 339, 410, 452, 521, 616, 680, 686, 731, 808, 909, 926, 964, 966, 997, 1009, 1030, 1056, 1106, 1145, 1208, 1252, 1302, 1311, 1373, 1377, 1384, 1422, 1446, 1482, 1513, 1705, 1710, 3062, 3065, 3109, 3152, 3189, 3199, 3218, 3248, 3699
Zero-point energy: 3.957 eV
Entropy at 298.15 K (vibrations below 60 cm^-1 counted as 60): 405.8 J/(mol K)
Rotational constants (GHz): 2.210, 1.254, 0.906